## Conformers (computed, isolated molecules, atoms numbered as in the SMILES, hydrogens last, from a machine-learned potential, ±0.4 kJ/mol)

### CO/C=C/C(=O)OCCCO

conformer,shape,energy above the lowest (kJ/mol)
1,C1-O2-C3-C4 1°; C3-C4-C5-O6 2°; C4-C5-O7-C8 -179°; C5-O7-C8-C9 -96°; O7-C8-C9-C10 65°; hydrogen bond O11-H···O6 1.96 Å,0.0
2,C1-O2-C3-C4 0°; C3-C4-C5-O6 -1°; C4-C5-O7-C8 177°; C5-O7-C8-C9 97°; O7-C8-C9-C10 -88°; hydrogen bond O11-H···O6 1.93 Å,11.5
3,C1-O2-C3-C4 0°; C3-C4-C5-O6 -1°; C4-C5-O7-C8 180°; C5-O7-C8-C9 -178°; O7-C8-C9-C10 -61°,12.5
4,C1-O2-C3-C4 0°; C3-C4-C5-O6 -173°; C4-C5-O7-C8 -178°; C5-O7-C8-C9 -180°; O7-C8-C9-C10 63°,15.6
5,C1-O2-C3-C4 0°; C3-C4-C5-O6 -1°; C4-C5-O7-C8 180°; C5-O7-C8-C9 -82°; O7-C8-C9-C10 -177°,17.2

### CO/C=C\C(=O)OCCCO

conformer,shape,energy above the lowest (kJ/mol)
1,C1-O2-C3-C4 172°; C3-C4-C5-O6 -155°; C4-C5-O7-C8 -170°; C5-O7-C8-C9 76°; O7-C8-C9-C10 35°,0.0
2,C1-O2-C3-C4 -176°; C3-C4-C5-O6 152°; C4-C5-O7-C8 168°; C5-O7-C8-C9 175°; O7-C8-C9-C10 39°,1.6
3,C1-O2-C3-C4 -177°; C3-C4-C5-O6 -2°; C4-C5-O7-C8 177°; C5-O7-C8-C9 96°; O7-C8-C9-C10 -87°; hydrogen bond O11-H···O6 1.93 Å,2.6
4,C1-O2-C3-C4 -179°; C3-C4-C5-O6 174°; C4-C5-O7-C8 178°; C5-O7-C8-C9 179°; O7-C8-C9-C10 60°,8.6
5,C1-O2-C3-C4 179°; C3-C4-C5-O6 177°; C4-C5-O7-C8 179°; C5-O7-C8-C9 179°; O7-C8-C9-C10 61°,8.6